**Calculated reaction energies (gas phase, 298.15 K, machine-learned potential, ±0.6 kcal/mol)**

| reaction | type | reaction enthalpy (kcal/mol) | Gibbs energy of reaction (kcal/mol) | log10 K |
| --- | --- | --- | --- | --- |
| CSC=CCC(C)C + O → CSCC(O)CC(C)C | addition of water to the C=C bond | -11.2 | 0.5 | -0.4 |
| CSC=CCC(C)C + ClCl → CSC=CC(Cl)C(C)C + Cl | chlorination of a saturated carbon | -30.8 | -29.8 | 21.9 |
| CSCC(C)C(N)=O + C → CC(C)C(N)=O + CSC | exchange of groups with methane | 4.1 | 1.8 | -1.3 |
| CSCC(C)C(N)=O + C → CC + CSCCC(N)=O | exchange of groups with methane | 4.6 | 3.8 | -2.8 |
| N#CC1C=COC=C1 + Cl → N#CC1C=COC(Cl)C1 | addition of hydrogen chloride to the C=C bond | -14.6 | -3.4 | 2.5 |
| N#CC1C=COC=C1 + [H][H] → N#CC1C=COCC1 | hydrogenation of the C=C bond | -27.4 | -18.2 | 13.4 |
| OCN=CCCl + [H][H] → OCNCCCl | hydrogenation of the C=N bond | -23.9 | -15.0 | 11.0 |
| OCN=CCCl + ClCl → OC(Cl)N=CCCl + Cl | chlorination of a saturated carbon | -32.5 | -32.0 | 23.5 |